Computed bond dissociation enthalpy by substituent (isolated molecules, 298.15 K, machine-learned potential, ±0.019 eV)

| substituent | molecule | product | bond dissociation enthalpy (eV) |
| --- | --- | --- | --- |
| tert-butyl | CC(C)(C)CC(C)(C)C | [CH2]C(C)(C)CC(C)(C)C + [H] | 4.376 |
| hydroxymethyl | CC(C)(C)CCO | [CH2]C(C)(C)CCO + [H] | 4.413 |
| amino | CC(C)(C)CN | [CH2]C(C)(C)CN + [H] | 4.419 |
| benzyl | CC(C)(C)CCc1ccccc1 | [CH2]C(C)(C)CCc1ccccc1 + [H] | 4.420 |
| ethyl | CCCC(C)(C)C | [CH2]C(C)(C)CCC + [H] | 4.421 |
| cyclopropyl | CC(C)(C)CC1CC1 | [CH2]C(C)(C)CC1CC1 + [H] | 4.424 |
| vinyl | C=CCC(C)(C)C | [CH2]C(C)(C)CC=C + [H] | 4.427 |
| formyl | CC(C)(C)CC=O | [CH2]C(C)(C)CC=O + [H] | 4.429 |
| mercapto | CC(C)(C)CS | [CH2]C(C)(C)CS + [H] | 4.434 |
| chloro | CC(C)(C)CCl | [CH2]C(C)(C)CCl + [H] | 4.434 |
| methylthio | CSCC(C)(C)C | [CH2]C(C)(C)CSC + [H] | 4.435 |
| methyl | CCC(C)(C)C | [CH2]C(C)(C)CC + [H] | 4.445 |
| H | neopentane, CC(C)(C)C | [CH2]C(C)(C)C + [H] | 4.445 |
| methoxycarbonyl | COC(=O)CC(C)(C)C | [CH2]C(C)(C)CC(=O)OC + [H] | 4.447 |
| aminomethyl | CC(C)(C)CCN | [CH2]C(C)(C)CCN + [H] | 4.447 |
| ethynyl | C#CCC(C)(C)C | C#CCC([CH2])(C)C + [H] | 4.449 |
| fluoro | CC(C)(C)CF | [CH2]C(C)(C)CF + [H] | 4.451 |
| acetoxy | CC(=O)OCC(C)(C)C | [CH2]C(C)(C)COC(C)=O + [H] | 4.454 |
| carbamoyl | CC(C)(C)CC(N)=O | [CH2]C(C)(C)CC(N)=O + [H] | 4.456 |
| cyano | CC(C)(C)CC#N | [CH2]C(C)(C)CC#N + [H] | 4.458 |